Calculated bonds broken and formed (isolated molecules, 298.15 K, bond dissociation enthalpies in kcal/mol, ±0.6 kcal/mol):

CC(=O)Nc1cscc1N(C)C + Cl (hydrogen chloride) → CC(=O)Nc1csc(Cl)c1N(C)C + [H][H] (hydrogen): ΔH 19.4 kcal/mol
  broken: C-H in CC(=O)Nc1cscc1N(C)C 117.9, Cl-H in Cl (hydrogen chloride) 103.0
  formed: C-Cl in CC(=O)Nc1csc(Cl)c1N(C)C 97.4, H-H in [H][H] (hydrogen) 104.1